Electron affinities of radicals (computed, gas phase, 298.15 K, from a machine-learned potential, ±0.6 kcal/mol)

| radical | anion | electron affinity (kcal/mol) |
| --- | --- | --- |
| C=CC1CCCC(Cc2ccccc2)[N]1 | C=CC1CCCC(Cc2ccccc2)[N-]1 | 29.3 |
| COC(=O)[C]1CC=CCC1 | COC(=O)[C-]1CC=CCC1 | 33.7 |
| CC[C]1CC(C(C)(C)C)CCC1=O | CC[C-]1CC(C(C)(C)C)CCC1=O | 35.9 |
| CCC1CC(C(C)(C)C)C[CH]C1=O | CCC1CC(C(C)(C)C)C[CH-]C1=O | 38.6 |
| C[C](CC[N+](=O)[O-])C(N)=O | C[C-](CC[N+](=O)[O-])C(N)=O | 41.8 |
| Sc1cccc([N]CCc2ccccc2)c1 | Sc1cccc([N-]CCc2ccccc2)c1 | 46.3 |
| [CH2]C(=O)Nc1cccc(C=CCCl)c1 | [CH2-]C(=O)Nc1cccc(C=CCCl)c1 | 48.0 |
| [S]c1cccc(NCCc2ccccc2)c1 | [S-]c1cccc(NCCc2ccccc2)c1 | 54.7 |
| NCCC([O])CBr | NCCC([O-])CBr | 59.2 |
| CC(=O)[N]c1cccc(C=CCCl)c1 | CC(=O)[N-]c1cccc(C=CCCl)c1 | 66.3 |
| CC(CC[N+](=O)[O-])C([NH])=O | CC(CC[N+](=O)[O-])C([NH-])=O | 77.4 |
| [O]B(O)C(CO)Cc1ccco1 | [O-]B(O)C(CO)Cc1ccco1 | 79.2 |
| COC(=O)c1ccc(SCC(F)F)c(C([NH])=O)c1S(N)(=O)=O | COC(=O)c1ccc(SCC(F)F)c(C([NH-])=O)c1S(N)(=O)=O | 92.4 |
| COC(=O)c1ccc(SCC(F)F)c(C(N)=O)c1S([NH])(=O)=O | COC(=O)c1ccc(SCC(F)F)c(C(N)=O)c1S([NH-])(=O)=O | 95.3 |
| N#Cc1ccc2c(c1)[N]C([N+](=O)[O-])=N2 | N#Cc1ccc2nc([N+](=O)[O-])[n-]c2c1 | 106.5 |